Deprotonation enthalpies (computed, isolated molecules, 298.15 K, from a machine-learned potential, ±2 kJ/mol)

CC(C)(C)N1CCC(O)C1:

ion formed: atom; deprotonation enthalpy (kJ/mol)
CC(C)(C)N1CCC([O-])C1: O; 1559

CC(C)(C)N1CCC(S)C1:

CC(C)(C)N1CCC([S-])C1: S; 1468

CC(C)(C)N1CCC([N+](=O)[O-])C1:

CC(C)(C)N1CC[C-]([N+](=O)[O-])C1: C; 1479

CC(C)C1CCN(CN)C1:

CC(C)C1CCN(C[NH-])C1: N; 1641